**Geometry and vibrations, computed (gas phase, Å, at the energy minimum)**

CSC(C)(C)CO, C5H12OS

Frequencies (harmonic, cm-1): 52, 138, 187, 214, 218, 243, 264, 312, 336, 356, 407, 455, 543, 593, 742, 850, 920, 963, 974, 975, 1001, 1041, 1104, 1168, 1215, 1252, 1264, 1355, 1371, 1403, 1415, 1438, 1475, 1486, 1493, 1496, 1505, 1516, 1521, 3000, 3032, 3038, 3050, 3071, 3105, 3114, 3125, 3135, 3140, 3146, 3742
Zero-point energy: 436 kJ/mol
Entropy at 298.15 K (vibrations below 60 cm^-1 counted as 60): 390.5 J/(mol K)
Rotational constants (GHz): 2.442, 1.850, 1.554

19
CSC(C)(C)CO
C -1.1669 1.1670 1.7466
S -1.5407 -0.0754 0.4957
C 0.0213 -0.1836 -0.4534
C 0.4504 1.1743 -0.9867
C -0.2845 -1.1361 -1.6041
C 1.1254 -0.7565 0.4354
O 0.8010 -2.0046 1.0020
H -0.9995 2.1440 1.3015
H -2.0465 1.2194 2.3839
H -0.3133 0.8824 2.3573
H 0.6950 1.8670 -0.1824
H 1.3407 1.0582 -1.6079
H -0.3389 1.6134 -1.5949
H 0.6125 -1.2635 -2.2116
H -1.0763 -0.7349 -2.2353
H -0.5863 -2.1143 -1.2359
H 2.0159 -0.9129 -0.1762
H 1.3835 -0.0270 1.2115
H -0.0927 -1.9169 1.3545

C=CN[C@H](C=C)C(=O)O, C6H9NO2

Frequencies (harmonic, cm-1): 64, 89, 102, 166, 204, 232, 318, 332, 439, 517, 549, 574, 582, 660, 678, 699, 747, 815, 934, 957, 958, 995, 1016, 1032, 1050, 1129, 1188, 1256, 1282, 1318, 1343, 1354, 1402, 1437, 1463, 1524, 1688, 1697, 1818, 2961, 3157, 3170, 3183, 3188, 3254, 3266, 3610, 3773
Zero-point energy: 384 kJ/mol
Entropy at 298.15 K (vibrations below 60 cm^-1 counted as 60): 399.4 J/(mol K)
Rotational constants (GHz): 2.451, 1.193, 0.961

18
C=CN[C@H](C=C)C(=O)O
C 2.3544 -0.1081 0.8188
C 1.5475 0.9594 0.8705
N 0.2325 1.0172 0.4471
C -0.5106 -0.1949 0.2580
C -0.3707 -0.8043 -1.1195
C 0.3240 -0.2399 -2.1015
C -1.9705 0.0906 0.5516
O -2.4125 1.1625 0.8698
O -2.7271 -1.0111 0.4262
H 2.0368 -1.0574 0.4138
H 3.3712 -0.0182 1.1638
H 1.9190 1.9048 1.2428
H -0.3242 1.7687 0.8195
H -0.1979 -0.9541 0.9908
H -0.8708 -1.7536 -1.2616
H 0.8300 0.7028 -1.9506
H 0.4025 -0.7182 -3.0663
H -3.6336 -0.7463 0.6268